Proton affinities (computed, gas phase, 298.15 K, ±0.02 eV)

C=CC=Nc1ccco1:

ion formed: atom; proton affinity (eV)
C=CC=[NH+]c1ccco1: N; 9.467

C=CCC=CC=NC(=C)C:

C=CCC=CC=[NH+]C(=C)C: N; 9.978

C=CN=CC=CC1CC1:

C=C[NH+]=CC=CC1CC1: N; 9.996

CC#CC=CC=N:

CC#CC=CC=[NH2+]: N; 9.820

CC#CC=CC=NC(F)F:

CC#CC=CC=[NH+]C(F)F: N; 9.373

CC#CC=CC=NCCl:

CC#CC=CC=[NH+]CCl: N; 9.698

CC#CN=CC=CCC(=O)O:

CC#C[NH+]=CC=CCC(=O)O: N; 9.502

CC(=O)C=CC=N:

CC(=O)C=CC=[NH2+]: N; 9.607
CC(=[OH+])C=CC=N: O; 8.631

CC(=O)C=CC=NC#N:

CC(=O)C=CC=[NH+]C#N: N; 8.622
CC(=O)C=CC=NC#[NH+]: N; 8.524

CC(=O)CC=CC=N:

CC(=O)CC=CC=[NH2+]: N; 9.889

CC(=O)CC=CC=NC#N:

CC(=O)CC=CC=NC#[NH+]: N; 8.834
CC(=[OH+])CC=CC=NC#N: O; 8.718
CC(=O)CC=CC=[NH+]C#N: N; 8.673

CC(=O)CC=CC=Nc1ccncc1:

CC(=O)CC=CC=Nc1cc[nH+]cc1: N; 10.118
CC(=O)CC=CC=[NH+]c1ccncc1: N; 9.814